**Computed effects of one substituent (isolated molecules, 298.15 K, ±0.7 kcal/mol)**

**Addition of methanol to the carbonyl group with CO**

substituent: molecule; product; reaction enthalpy (kcal/mol)
bromo: O=C(Cc1ccccc1)c1cccc(Br)c1; COC(O)(Cc1ccccc1)c1cccc(Br)c1; -9.8
nitro: O=C(Cc1ccccc1)c1cccc([N+](=O)[O-])c1; COC(O)(Cc1ccccc1)c1cccc([N+](=O)[O-])c1; -9.7
ethynyl: C#Cc1cccc(C(=O)Cc2ccccc2)c1; C#Cc1cccc(C(O)(Cc2ccccc2)OC)c1; -9.6
mercapto: O=C(Cc1ccccc1)c1cccc(S)c1; COC(O)(Cc1ccccc1)c1cccc(S)c1; -9.6
carboxy: O=C(O)c1cccc(C(=O)Cc2ccccc2)c1; COC(O)(Cc1ccccc1)c1cccc(C(=O)O)c1; -9.3
vinyl: C=Cc1cccc(C(=O)Cc2ccccc2)c1; C=Cc1cccc(C(O)(Cc2ccccc2)OC)c1; -9.0
cyclopropyl: O=C(Cc1ccccc1)c1cccc(C2CC2)c1; COC(O)(Cc1ccccc1)c1cccc(C2CC2)c1; -9.0
fluoro: O=C(Cc1ccccc1)c1cccc(F)c1; COC(O)(Cc1ccccc1)c1cccc(F)c1; -8.7

**Deprotonation enthalpy**

substituent: molecule; product; deprotonation enthalpy (kcal/mol)
acetyl: CC(=O)c1ccc(C(=O)O)[nH]1; CC(=O)c1ccc(C(=O)O)[n-]1; 332.8
methylthio: CSc1ccc(C(=O)O)[nH]1; CSc1ccc(C(=O)O)[n-]1; 335.6
bromo: O=C(O)c1ccc(Br)[nH]1; O=C(O)c1ccc(Br)[n-]1; 336.1
chloro: O=C(O)c1ccc(Cl)[nH]1; O=C(O)c1ccc(Cl)[n-]1; 336.8
H: O=C(O)c1ccc[nH]1; O=C(O)c1ccc[n-]1; 338.0
dimethylamino: CN(C)c1ccc(C(=O)O)[nH]1; CN(C)c1ccc(C(=O)O)[n-]1; 338.0
acetoxy: CC(=O)Oc1ccc(C(=O)O)[nH]1; CC(=O)Oc1ccc(C(=O)O)[n-]1; 340.0
methyl: Cc1ccc(C(=O)O)[nH]1; Cc1ccc(C(=O)O)[n-]1; 348.5

**Hydrolysis of the C(=O)-O bond with O**

substituent: molecule; product; reaction enthalpy (kcal/mol)
H: C=CC(CO)OC(C)=O; C=CC(O)CO + CC(=O)O; 1.8
ethyl: C=CC(CO)OC(=O)CCC; C=CC(O)CO + CCCC(=O)O; 2.2
propynyl: C=CC(CO)OC(=O)CC#CC; C=CC(O)CO + CC#CCC(=O)O; 2.2
cyano: C=CC(CO)OC(=O)CC#N; C=CC(O)CO + N#CCC(=O)O; 2.7
bromo: C=CC(CO)OC(=O)CBr; C=CC(O)CO + O=C(O)CBr; 2.9
dihydroxyboryl: C=CC(CO)OC(=O)CB(O)O; C=CC(O)CO + O=C(O)CB(O)O; 3.9